# Bond dissociation enthalpy by substituent (calculated, isolated molecules, 298.15 K, from a machine-learned potential, ±0.5 kcal/mol)

substituent,molecule,product,bond dissociation enthalpy (kcal/mol)
formyl,N#CN1CCC(C=O)C1,N#CN1CC[C](C=O)C1 + [H],88.0
carboxy,N#CN1CCC(C(=O)O)C1,N#CN1CC[C](C(=O)O)C1 + [H],90.3
amino,N#CN1CCC(N)C1,N#CN1CC[C](N)C1 + [H],91.2
acetamido,CC(=O)NC1CCN(C#N)C1,CC(=O)N[C]1CCN(C#N)C1 + [H],93.8
bromo,N#CN1CCC(Br)C1,N#CN1CC[C](Br)C1 + [H],97.6
chloro,N#CN1CCC(Cl)C1,N#CN1CC[C](Cl)C1 + [H],98.0
H,N#CN1CCCC1,N#CN1C[CH]CC1 + [H],98.2
fluoro,N#CN1CCC(F)C1,N#CN1CC[C](F)C1 + [H],100.8

substituent,molecule,product,bond dissociation enthalpy (kcal/mol)
phenyl,C=CCC(N)Cc1ccccc1,C=CCC(N)[CH]c1ccccc1 + [H],90.6
formyl,C=CCC(N)CC=O,C=CCC(N)[CH]C=O + [H],90.8
methylthio,C=CCC(N)CSC,C=CCC(N)[CH]SC + [H],93.6
methoxycarbonyl,C=CCC(N)CC(=O)OC,C=CCC(N)[CH]C(=O)OC + [H],96.3
cyclopropyl,C=CCC(N)CC1CC1,C=CCC(N)[CH]C1CC1 + [H],97.7
carbamoyl,C=CCC(N)CC(N)=O,C=CCC(N)[CH]C(N)=O + [H],97.8
ethyl,C=CCC(N)CCC,C=CCC(N)[CH]CC + [H],100.0
H,C=CCC(C)N,[CH2]C(N)CC=C + [H],102.7

substituent,molecule,product,bond dissociation enthalpy (kcal/mol)
dimethylamino,CC(CCN(C)C)OS(C)(=O)=O,CC(C[CH]N(C)C)OS(C)(=O)=O + [H],93.4
mercapto,CC(CCS)OS(C)(=O)=O,CC(C[CH]S)OS(C)(=O)=O + [H],94.6
hydroxy,CC(CCO)OS(C)(=O)=O,CC(C[CH]O)OS(C)(=O)=O + [H],95.5
carbamoyl,CC(CCC(N)=O)OS(C)(=O)=O,CC(C[CH]C(N)=O)OS(C)(=O)=O + [H],96.9
cyclopropyl,CC(CCC1CC1)OS(C)(=O)=O,CC(C[CH]C1CC1)OS(C)(=O)=O + [H],97.0
nitro,CC(CC[N+](=O)[O-])OS(C)(=O)=O,CC(C[CH][N+](=O)[O-])OS(C)(=O)=O + [H],97.3
benzyl,CC(CCCc1ccccc1)OS(C)(=O)=O,CC(C[CH]Cc1ccccc1)OS(C)(=O)=O + [H],99.2
H,CCC(C)OS(C)(=O)=O,[CH2]CC(C)OS(C)(=O)=O + [H],101.7